Calculated enthalpies of isomers (isolated molecules, 298.15 K)

**C10H16O2 (±0.9 kJ/mol)**

| isomer | enthalpy above the lowest of these (kJ/mol) |
| --- | --- |
| C=CO[C@@H](/C=C/C1CCC1)OC | 0.0 |
| C=CO[C@@H](/C=C\C1CCC1)OC | 4.7 |

**C10H12ClNO (±2 kJ/mol)**

| isomer | enthalpy above the lowest of these (kJ/mol) |
| --- | --- |
| CC(=O)CC[C@@H](Cl)c1ccncc1 | 0.0 |
| Nc1ccc(C[C@@H](Cl)[C@@H]2CO2)cc1 | 95.5 |
| Nc1ccc([C@@H](Cl)C[C@@H]2CO2)cc1 | 95.8 |
| O=N[C@@H](CCl)CCc1ccccc1 | 212.6 |

**C12H19N3O (±3 kJ/mol)**

| isomer | enthalpy above the lowest of these (kJ/mol) |
| --- | --- |
| CC(=O)Nc1cc(C(C)C)nc(C(C)C)n1 | 0.0 |
| CCc1cc(NC(N)=O)ccc1CN(C)C | 71.6 |
| CC(C)NNc1cc2c(cn1)OCCCC2 | 220.9 |
| CC(=O)[C@@H]([C@H](C)c1cncnn1)C(C)(C)C | 227.0 |
| C#C[C@@]1(N)CC[C@H](NC(=O)[C@@H]2CCCN2)C1 | 250.8 |

**C13H21BN2O2 (±1.2 kJ/mol)**

| isomer | enthalpy above the lowest of these (kJ/mol) |
| --- | --- |
| CN[C@@]1(N(C)C)C[C@H](B(O)O)Cc2ccccc21 | 0.0 |
| CN[C@@]1(N(C)C)C[C@@H](B(O)O)Cc2ccccc21 | 5.9 |

**C15H16O (±1.1 kJ/mol)**

| isomer | enthalpy above the lowest of these (kJ/mol) |
| --- | --- |
| c1ccc(C[C@@H]2CC[C@H]2c2ccco2)cc1 | 0.0 |
| c1ccc(C[C@@H]2CC[C@@H]2c2ccco2)cc1 | 5.9 |

**C10H13NO (±0.9 kJ/mol)**

| isomer | enthalpy above the lowest of these (kJ/mol) |
| --- | --- |
| CN(C)[C@@H]1O[C@H]1c1ccccc1 | 0.0 |
| CN(C)[C@@H]1O[C@@H]1c1ccccc1 | 3.7 |

**C13H16NO3P (±1.2 kJ/mol)**

| isomer | enthalpy above the lowest of these (kJ/mol) |
| --- | --- |
| COc1ccc([C@@H]2C(=O)NC(=O)[C@H]2P(C)C)cc1 | 0.0 |
| COc1ccc([C@@H]2C(=O)NC(=O)[C@@H]2P(C)C)cc1 | 5.5 |

**C8H16N2O (±0.9 kJ/mol)**

| isomer | enthalpy above the lowest of these (kJ/mol) |
| --- | --- |
| CC(=O)/C=C/N(C)CN(C)C | 0.0 |
| CC(=O)/C=C\N(C)CN(C)C | 22.4 |